Computed electron affinities of radicals (isolated molecules, 298.15 K, ±2 kJ/mol)

| radical | anion | electron affinity (kJ/mol) |
| --- | --- | --- |
| CC1C[N]CC1(F)CN | CC1C[N-]CC1(F)CN | 96 |
| CC1CNCC1(F)C[NH] | CC1CNCC1(F)C[NH-] | 134 |
| N#CC1CCCC([NH])C1 | N#CC1CCCC([NH-])C1 | 136 |
| N#C[C]1CCCC(N)C1 | N#C[C-]1CCCC(N)C1 | 136 |
| C=CC[C]1CNC1=O | C=CC[C-]1CNC1=O | 161 |
| N[CH]S(=O)(=O)NCC=O | N[CH-]S(=O)(=O)NCC=O | 167 |
| NCS(=O)(=O)N[CH]C=O | NCS(=O)(=O)N[CH-]C=O | 251 |
| C=CCC1C[N]C1=O | C=CCC1C[N-]C1=O | 269 |
| [C]#CCC(C)CSC | [C-]#CCC(C)CSC | 302 |
| NCS(=O)(=O)[N]CC=O | NCS(=O)(=O)[N-]CC=O | 349 |